## Electron affinities of radicals (computed, isolated molecules, 298.15 K, machine-learned potential, ±2 kJ/mol)

radical,anion,electron affinity (kJ/mol)
c1coc(C2CC[N]2)c1,c1coc(C2CC[N-]2)c1,93